Conformers (computed, gas phase, atoms numbered as in the SMILES, hydrogens last, ±0.4 kJ/mol):

**NC(=O)O[C@@](Cl)(c1ccc2[nH]c(CO)nc2c1)c1ccno1**

conformer,shape,energy above the lowest (kJ/mol)
1,H23-N1-C2-O3 164°; N1-C2-O4-C5 -179°; C2-O4-C5-Cl6 69°; O4-C5-C7-C8 -50°; N11-C12-C13-O14 32°,0.00
2,H23-N1-C2-O3 15°; N1-C2-O4-C5 -179°; C2-O4-C5-Cl6 68°; O4-C5-C7-C8 -49°; N11-C12-C13-O14 -30°,0.03
3,H23-N1-C2-O3 165°; N1-C2-O4-C5 -179°; C2-O4-C5-Cl6 69°; O4-C5-C7-C8 168°; N11-C12-C13-O14 34°,0.97
4,H23-N1-C2-O3 165°; N1-C2-O4-C5 -179°; C2-O4-C5-Cl6 69°; O4-C5-C7-C8 163°; N11-C12-C13-O14 -1°,0.98
5,H23-N1-C2-O3 165°; N1-C2-O4-C5 -179°; C2-O4-C5-Cl6 69°; O4-C5-C7-C8 149°; N11-C12-C13-O14 179°; hydrogen bond O14-H···N15 2.08 Å,1.24

**NC(=O)O[C@@H]1CCCC[C@H]1C#Cc1cccc2c[nH]nc12**

conformer,shape,energy above the lowest (kJ/mol)
1,H22-N1-C2-O3 -161°; N1-C2-O4-C5 -180°; C2-O4-C5-C6 -87°; O4 on C5 equatorial; C11 on C10 equatorial,0.00
2,H22-N1-C2-O3 16°; N1-C2-O4-C5 -176°; C2-O4-C5-C6 -159°; O4 on C5 axial; C11 on C10 axial,1.42
3,H22-N1-C2-O3 -164°; N1-C2-O4-C5 176°; C2-O4-C5-C6 -82°; O4 on C5 axial; C11 on C10 axial,1.46
4,H22-N1-C2-O3 164°; N1-C2-O4-C5 179°; C2-O4-C5-C6 67°; O4 on C5 equatorial; C11 on C10 equatorial,8.63
5,H22-N1-C2-O3 162°; N1-C2-O4-C5 178°; C2-O4-C5-C6 68°; O4 on C5 equatorial; C11 on C10 equatorial,8.65

**NC(=O)O[C@@H]1CS[C@@H]2CC[C@@H]12**

conformer,shape,energy above the lowest (kJ/mol)
1,H12-N1-C2-O3 -167°; N1-C2-O4-C5 178°; C2-O4-C5-C6 -73°,0.00
2,H12-N1-C2-O3 166°; N1-C2-O4-C5 -177°; C2-O4-C5-C6 -172°,0.03
3,H12-N1-C2-O3 -15°; N1-C2-O4-C5 178°; C2-O4-C5-C6 -171°,0.12
4,H12-N1-C2-O3 14°; N1-C2-O4-C5 -177°; C2-O4-C5-C6 65°,12.74

**NC(=O)O[C@@H]1CS[C@@H]2CC[C@H]12**

conformer,shape,energy above the lowest (kJ/mol)
1,H12-N1-C2-O3 15°; N1-C2-O4-C5 -177°; C2-O4-C5-C6 -166°,0.00
2,H12-N1-C2-O3 -166°; N1-C2-O4-C5 177°; C2-O4-C5-C6 -77°,0.45
3,H12-N1-C2-O3 164°; N1-C2-O4-C5 -179°; C2-O4-C5-C6 -79°,6.33
4,H12-N1-C2-O3 166°; N1-C2-O4-C5 -175°; C2-O4-C5-C6 -150°,6.52
5,H12-N1-C2-O3 -15°; N1-C2-O4-C5 179°; C2-O4-C5-C6 -172°,6.97

**NC(=O)O[C@@H]1CS[C@H]2CC[C@H]21**

conformer,shape,energy above the lowest (kJ/mol)
1,H12-N1-C2-O3 165°; N1-C2-O4-C5 -179°; C2-O4-C5-C6 -78°,0.00
2,H12-N1-C2-O3 -167°; N1-C2-O4-C5 178°; C2-O4-C5-C6 -164°,0.96
3,H12-N1-C2-O3 -14°; N1-C2-O4-C5 177°; C2-O4-C5-C6 -79°,7.76
4,H12-N1-C2-O3 166°; N1-C2-O4-C5 -177°; C2-O4-C5-C6 -154°,8.61
5,H12-N1-C2-O3 167°; N1-C2-O4-C5 -176°; C2-O4-C5-C6 67°,16.26

**NC(=O)OCC[C@@H]1CCNCNC1**

conformer,shape,energy above the lowest (kJ/mol)
1,H14-N1-C2-O3 -16°; N1-C2-O4-C5 176°; C2-O4-C5-C6 -81°; O4-C5-C6-C7 -56°; C5-C6-C7-C8 -56°,0.00
2,H14-N1-C2-O3 -165°; N1-C2-O4-C5 180°; C2-O4-C5-C6 82°; O4-C5-C6-C7 179°; C5-C6-C7-C8 -58°,2.31
3,H14-N1-C2-O3 -15°; N1-C2-O4-C5 177°; C2-O4-C5-C6 180°; O4-C5-C6-C7 -176°; C5-C6-C7-C8 -57°,5.06
4,H14-N1-C2-O3 -165°; N1-C2-O4-C5 175°; C2-O4-C5-C6 -82°; O4-C5-C6-C7 177°; C5-C6-C7-C8 -167°,6.06
5,H14-N1-C2-O3 15°; N1-C2-O4-C5 -175°; C2-O4-C5-C6 82°; O4-C5-C6-C7 -179°; C5-C6-C7-C8 -58°,6.58